Geometry and vibrations of N/C=C/C=C/C=C/Br, C6H8BrN, computed (isolated molecules, Å, at the energy minimum):

16
N/C=C/C=C/C=C/Br C6H8BrN
H -1.45 2.42 -0.40
N -0.76 3.44 1.28
C 0.91 -3.39 -0.82
C -0.09 1.19 0.65
H -0.94 4.32 0.84
H 0.58 1.11 1.49
H -0.92 0.16 -1.06
H -0.43 -2.11 -1.81
C 0.42 -1.12 -0.07
C -0.23 0.05 -0.23
Br 0.69 -4.84 -2.01
H 0.01 3.48 1.93
C 0.26 -2.23 -0.98
C -0.77 2.34 0.45
H 1.61 -3.59 -0.03
H 1.11 -1.24 0.76

Harmonic vibrations (cm^-1): 55, 66, 147, 177, 184, 246, 276, 354, 381, 423, 490, 567, 625, 765, 766, 830, 872, 927, 960, 1009, 1061, 1150, 1177, 1205, 1246, 1298, 1313, 1330, 1340, 1389, 1614, 1656, 1671, 1712, 3135, 3147, 3151, 3169, 3177, 3214, 3576, 3687
Zero-point energy: 3.443 eV
Entropy at 298.15 K (vibrations below 60 cm^-1 counted as 60): 405.3 J/(mol K)
Rotational constants (GHz): 17.749, 0.271, 0.267